Calculated enthalpies of isomers of C6H12NP (gas phase, 298.15 K, from a machine-learned potential, ±0.8 kJ/mol):

isomer: enthalpy above the lowest of these (kJ/mol)
CP(C)[C@H]1[C@@H]2[C@@H](N)[C@@H]21: 0.0
CP(C)[C@@H]1[C@@H]2[C@H](N)[C@@H]21: 7.1